Molecules relaxed and distorted: calculated positions (Å); atoms in the order of the SMILES, hydrogens last

# FCC/C=C\c1cccs1

4.719 eV higher:
atom x y z
F1 -2.222 0.876 0.654
C2 -1.629 2.073 0.760
C3 -0.070 1.782 0.350
C4 0.695 0.951 1.312
C5 1.012 -0.146 1.154
C6 0.856 -1.158 0.033
C7 -0.384 -1.259 -0.652
C8 -0.028 -2.263 -1.853
C9 1.024 -2.840 -1.634
S10 2.123 -2.186 -0.584
H11 -2.007 2.842 0.024
H12 -1.556 2.490 1.770
H13 0.407 2.977 0.195
H14 -0.118 1.346 -0.692
H15 0.910 1.722 2.173
H16 1.719 -0.670 1.936
H17 -1.348 -0.805 -0.576
H18 -0.953 -2.546 -2.353
H19 1.583 -3.492 -2.301

Relaxed:
atom x y z
F1 -2.276 0.924 0.780
C2 -1.568 2.119 0.738
C3 -0.135 1.863 0.321
C4 0.638 1.069 1.324
C5 1.075 -0.191 1.190
C6 0.846 -1.076 0.051
C7 -0.277 -1.259 -0.718
C8 -0.101 -2.239 -1.730
C9 1.146 -2.795 -1.713
S10 2.109 -2.131 -0.467
H11 -2.073 2.770 0.025
H12 -1.622 2.562 1.733
H13 0.336 2.844 0.204
H14 -0.128 1.377 -0.654
H15 0.883 1.582 2.248
H16 1.678 -0.601 1.992
H17 -1.202 -0.737 -0.529
H18 -0.870 -2.525 -2.432
H19 1.546 -3.554 -2.363

# CN(C)c1cccc(Cl)c1

1.432 eV higher:
atom x y z
C1 -1.121 -1.067 -1.864
N2 -0.334 0.104 -1.395
C3 0.731 0.524 -2.150
C4 -0.136 0.102 0.096
C5 -0.948 -0.625 0.836
C6 -0.742 -0.575 2.293
C7 0.200 0.210 2.834
C8 1.175 0.945 2.004
Cl9 2.461 1.873 2.581
C10 0.906 0.850 0.585
H11 -2.215 -0.895 -1.557
H12 -0.739 -2.063 -1.571
H13 -1.195 -0.941 -2.934
H14 1.723 -0.080 -2.005
H15 0.960 1.561 -2.069
H16 0.512 0.421 -3.257
H17 -1.747 -1.217 0.559
H18 -1.382 -1.052 2.927
H19 0.415 0.235 3.895
H20 1.582 1.363 -0.025

Relaxed:
atom x y z
C1 -1.146 -0.994 -1.860
N2 -0.319 0.070 -1.328
C3 0.756 0.532 -2.181
C4 -0.114 0.101 0.042
C5 -0.959 -0.597 0.923
C6 -0.768 -0.522 2.294
C7 0.264 0.229 2.847
C8 1.101 0.901 1.971
Cl9 2.414 1.839 2.609
C10 0.940 0.848 0.595
H11 -2.168 -0.906 -1.495
H12 -0.770 -1.990 -1.600
H13 -1.174 -0.903 -2.942
H14 1.686 -0.029 -2.031
H15 0.959 1.586 -2.004
H16 0.448 0.425 -3.217
H17 -1.770 -1.198 0.543
H18 -1.435 -1.067 2.947
H19 0.420 0.286 3.912
H20 1.635 1.388 -0.026

# N#Cc1ccc(/C=C\[C@H]2C[C@@H]2CO)cc1

Relaxed:
atom x y z
N1 -0.181 0.185 -5.951
C2 -0.214 -0.164 -4.847
C3 -0.258 -0.596 -3.481
C4 0.440 0.111 -2.501
C5 0.391 -0.304 -1.179
C6 -0.360 -1.427 -0.809
C7 -0.437 -1.903 0.578
C8 -0.461 -1.149 1.688
C9 -0.477 0.321 1.752
C10 -0.836 1.002 3.048
C11 0.578 1.043 2.558
C12 1.133 2.318 1.998
O13 2.054 2.098 0.934
C14 -1.031 -2.142 -1.810
C15 -0.994 -1.732 -3.132
H16 1.023 0.977 -2.779
H17 0.958 0.242 -0.438
H18 -0.505 -2.978 0.700
H19 -0.499 -1.664 2.643
H20 -0.783 0.833 0.850
H21 -1.060 0.372 3.896
H22 -1.418 1.911 2.987
H23 1.287 0.410 3.078
H24 1.596 2.917 2.787
H25 0.324 2.908 1.567
H26 2.851 1.713 1.303
H27 -1.596 -3.023 -1.541
H28 -1.525 -2.280 -3.896

0.518 eV higher:
atom x y z
N1 -0.148 0.160 -5.942
C2 -0.213 -0.164 -4.848
C3 -0.299 -0.597 -3.490
C4 0.426 0.112 -2.479
C5 0.400 -0.303 -1.186
C6 -0.328 -1.473 -0.816
C7 -0.418 -1.882 0.569
C8 -0.489 -1.139 1.689
C9 -0.464 0.325 1.755
C10 -0.841 1.025 3.007
C11 0.598 1.050 2.562
C12 1.125 2.287 1.991
O13 2.042 2.058 0.934
C14 -1.028 -2.161 -1.810
C15 -0.960 -1.715 -3.136
H16 1.040 0.995 -2.770
H17 0.945 0.242 -0.412
H18 -0.478 -2.993 0.705
H19 -0.486 -1.660 2.605
H20 -0.796 0.848 0.836
H21 -1.089 0.345 3.911
H22 -1.394 1.909 2.996
H23 1.291 0.402 3.116
H24 1.601 2.932 2.784
H25 0.326 2.914 1.578
H26 2.879 1.729 1.315
H27 -1.612 -3.032 -1.521
H28 -1.516 -2.334 -3.927

# OB(O)C[C@H](F)C(F)(F)F

0.388 eV higher:
atom x y z
O1 -0.363 0.760 2.255
B2 -0.746 1.228 0.961
O3 -1.228 2.458 0.885
C4 -0.587 0.194 -0.185
C5 0.716 -0.565 -0.138
F6 1.784 0.234 -0.191
C7 0.894 -1.664 -1.194
F8 2.046 -2.293 -1.115
F9 -0.105 -2.535 -1.145
F10 0.815 -1.066 -2.432
H11 -0.517 1.431 2.904
H12 -1.418 2.679 -0.045
H13 -1.433 -0.491 -0.201
H14 -0.523 0.720 -1.151
H15 0.747 -1.123 0.868

Relaxed:
atom x y z
O1 -0.387 0.772 2.219
B2 -0.736 1.208 0.981
O3 -1.243 2.467 0.854
C4 -0.567 0.198 -0.223
C5 0.707 -0.601 -0.101
F6 1.793 0.251 -0.190
C7 0.872 -1.632 -1.203
F8 2.033 -2.275 -1.097
F9 -0.107 -2.540 -1.124
F10 0.823 -1.083 -2.417
H11 -0.524 1.441 2.894
H12 -1.436 2.718 -0.047
H13 -1.412 -0.495 -0.205
H14 -0.582 0.694 -1.194
H15 0.767 -1.124 0.853

# CP(C)[C@H](CC#N)C(=O)O

Relaxed:
atom x y z
C1 -1.665 -1.578 -0.708
P2 -0.981 0.074 -1.109
C3 0.539 -0.424 -2.005
C4 -0.287 0.597 0.553
C5 0.401 1.956 0.387
C6 0.736 2.553 1.680
N7 0.976 3.004 2.718
C8 0.669 -0.404 1.128
O9 1.851 -0.441 0.895
O10 0.054 -1.305 1.918
H11 -2.484 -1.475 0.003
H12 -0.923 -2.261 -0.297
H13 -2.067 -2.000 -1.627
H14 1.135 -1.159 -1.466
H15 1.158 0.448 -2.213
H16 0.229 -0.842 -2.962
H17 -1.149 0.687 1.213
H18 1.322 1.837 -0.182
H19 -0.254 2.638 -0.154
H20 0.741 -1.906 2.231

8.506 eV higher:
atom x y z
C1 -1.577 -1.638 -0.637
P2 -0.931 0.133 -1.285
C3 0.522 -0.300 -1.976
C4 -0.478 0.517 0.404
C5 0.336 2.037 0.334
C6 0.774 2.448 1.719
N7 1.026 2.909 2.847
C8 0.718 -0.456 1.083
O9 1.764 -0.434 0.900
O10 -0.003 -1.406 1.770
H11 -2.578 -1.381 0.087
H12 -1.028 -2.344 -0.315
H13 -2.071 -2.060 -1.479
H14 1.247 -1.155 -1.469
H15 1.152 0.306 -2.038
H16 0.283 -0.954 -2.979
H17 -1.168 0.734 1.402
H18 1.302 1.955 -0.069
H19 -0.159 2.533 -0.135
H20 0.776 -1.833 2.391

# CC(=O)O[C@H](CC#N)c1ccccc1

9.901 eV higher:
atom x y z
C1 -2.239 -2.299 2.072
C2 -1.812 -2.009 0.574
O3 -2.239 -2.596 -0.390
O4 -0.905 -0.868 0.666
C5 -0.289 -0.551 -0.737
C6 0.716 -1.503 -1.048
C7 1.812 -1.829 -0.199
N8 2.519 -1.983 0.504
C9 0.207 0.841 -0.542
C10 0.964 1.198 0.780
C11 1.278 2.467 0.802
C12 1.408 3.578 -0.256
C13 0.591 2.923 -1.511
C14 -0.061 1.607 -1.591
H15 -2.674 -1.397 2.473
H16 -2.986 -3.151 1.990
H17 -1.239 -2.612 2.576
H18 -1.279 -0.479 -1.450
H19 1.002 -1.188 -1.988
H20 0.257 -2.658 -1.337
H21 0.884 0.477 1.508
H22 1.965 2.759 1.664
H23 1.760 4.335 -0.300
H24 0.499 3.595 -2.180
H25 -0.475 1.374 -2.369

Relaxed:
atom x y z
C1 -2.211 -2.340 2.021
C2 -1.783 -1.987 0.631
O3 -2.166 -2.510 -0.384
O4 -0.881 -0.981 0.652
C5 -0.374 -0.566 -0.623
C6 0.662 -1.583 -1.120
C7 1.742 -1.780 -0.156
N8 2.578 -1.940 0.627
C9 0.195 0.817 -0.473
C10 0.865 1.204 0.685
C11 1.420 2.476 0.775
C12 1.315 3.364 -0.291
C13 0.649 2.980 -1.449
C14 0.089 1.710 -1.537
H15 -2.626 -1.463 2.511
H16 -2.945 -3.135 1.982
H17 -1.342 -2.659 2.594
H18 -1.193 -0.561 -1.341
H19 1.085 -1.227 -2.059
H20 0.171 -2.537 -1.304
H21 0.948 0.515 1.513
H22 1.937 2.771 1.676
H23 1.746 4.352 -0.216
H24 0.558 3.667 -2.278
H25 -0.440 1.416 -2.435

# CO[C@H]1C[C@@H]1CC(C)=O

Relaxed:
atom x y z
C1 1.476 -1.631 -1.842
O2 1.385 -2.172 -0.534
C3 0.341 -1.597 0.174
C4 0.493 -1.551 1.654
C5 0.563 -0.275 0.843
C6 -0.555 0.718 0.926
C7 -0.630 1.653 -0.265
C8 -1.721 2.692 -0.226
O9 0.150 1.582 -1.188
H10 0.577 -1.862 -2.421
H11 1.601 -0.547 -1.809
H12 2.336 -2.094 -2.317
H13 -0.647 -1.788 -0.238
H14 1.421 -1.936 2.047
H15 -0.382 -1.724 2.264
H16 1.552 0.136 0.702
H17 -1.519 0.207 1.009
H18 -0.479 1.334 1.828
H19 -1.514 3.405 0.573
H20 -1.767 3.218 -1.175
H21 -2.683 2.231 -0.004

1.581 eV higher:
atom x y z
C1 1.554 -1.641 -1.820
O2 1.352 -2.154 -0.592
C3 0.358 -1.630 0.156
C4 0.509 -1.611 1.632
C5 0.594 -0.277 0.843
C6 -0.523 0.634 0.906
C7 -0.623 1.670 -0.280
C8 -1.733 2.709 -0.209
O9 0.068 1.598 -1.120
H10 0.584 -1.838 -2.390
H11 1.579 -0.581 -1.835
H12 2.394 -2.149 -2.265
H13 -0.674 -1.714 -0.199
H14 1.405 -1.999 2.059
H15 -0.339 -1.651 2.246
H16 1.576 0.125 0.715
H17 -1.480 0.250 1.004
H18 -0.488 1.318 1.829
H19 -1.567 3.397 0.529
H20 -1.774 3.209 -1.179
H21 -2.783 2.260 -0.067